Geometry and vibrations (calculated, gas phase, Å, at the energy minimum)

CC(=O)N[C@@H]1CC[C@@H]1[SiH3], C6H13NOSi:

22
CC(=O)N[C@@H]1CC[C@@H]1[SiH3] C6H13NOSi
C 1.66 2.56 -1.22
C 0.62 1.47 -1.31
O 0.31 0.95 -2.37
N 0.03 1.11 -0.14
C -0.98 0.08 -0.10
C -1.65 -0.17 1.26
C -1.66 -1.68 0.92
C -0.56 -1.41 -0.15
Si 1.18 -1.75 0.45
H 1.24 3.48 -1.62
H 2.00 2.74 -0.21
H 2.51 2.28 -1.85
H 0.35 1.52 0.72
H -1.70 0.28 -0.89
H -2.60 0.33 1.45
H -0.96 0.04 2.08
H -2.60 -1.98 0.46
H -1.43 -2.37 1.73
H -0.71 -1.89 -1.11
H 1.39 -1.13 1.78
H 2.19 -1.22 -0.48
H 1.37 -3.21 0.59

Vibrational wavenumbers, cm⁻¹: 27, 42, 67, 103, 162, 175, 182, 235, 338, 361, 380, 496, 550, 600, 631, 664, 692, 741, 804, 907, 940, 942, 948, 964, 967, 980, 1006, 1022, 1039, 1059, 1104, 1170, 1212, 1232, 1246, 1261, 1265, 1287, 1311, 1388, 1408, 1478, 1488, 1494, 1510, 1536, 1746, 2224, 2246, 2256, 3056, 3060, 3065, 3078, 3088, 3116, 3133, 3135, 3156, 3652
Zero-point energy: 113.5 kcal/mol
Entropy at 298.15 K (vibrations below 60 cm^-1 counted as 60): 436.3 J/(mol K)
Rotational constants (GHz): 2.101, 0.933, 0.789

C[P@@](CC#N)c1[nH]nnc1C(=O)S(C)(=O)=O, C7H9N4O3PS:

25
C[P@@](CC#N)c1[nH]nnc1C(=O)S(C)(=O)=O C7H9N4O3PS
C -1.22 -2.88 -0.23
P -0.60 -1.22 -0.73
C -2.21 -0.29 -0.88
C -3.09 -0.53 0.25
N -3.69 -0.81 1.20
C -0.08 -0.60 0.91
N -0.62 -0.97 2.08
N 0.00 -0.43 3.14
N 0.97 0.30 2.69
C 0.96 0.23 1.32
C 1.95 1.03 0.59
O 2.92 1.53 1.07
S 1.63 1.38 -1.20
C 2.56 2.86 -1.42
O 0.23 1.68 -1.34
O 2.23 0.34 -1.98
H -1.63 -3.35 -1.12
H -1.99 -2.87 0.54
H -0.37 -3.47 0.11
H -2.70 -0.62 -1.80
H -1.97 0.76 -0.97
H -1.46 -1.51 2.24
H 2.15 3.64 -0.78
H 2.42 3.12 -2.47
H 3.60 2.67 -1.20

Vibrational wavenumbers, cm⁻¹: 23, 47, 71, 86, 106, 118, 145, 157, 163, 188, 199, 214, 237, 249, 279, 318, 335, 341, 366, 371, 439, 477, 517, 540, 586, 645, 657, 677, 709, 719, 750, 762, 811, 910, 921, 943, 956, 972, 983, 1019, 1074, 1127, 1171, 1192, 1222, 1244, 1311, 1328, 1339, 1351, 1362, 1450, 1451, 1460, 1463, 1473, 1486, 1543, 1764, 2279, 3034, 3068, 3073, 3122, 3132, 3134, 3173, 3195, 3612
Zero-point energy: 108.1 kcal/mol
Entropy at 298.15 K (vibrations below 60 cm^-1 counted as 60): 547.1 J/(mol K)
Rotational constants (GHz): 0.705, 0.354, 0.286